# Proton affinities (computed, gas phase, 298.15 K, machine-learned potential, ±0.5 kcal/mol)

## NCc1cc(=O)cco1

{"ion_formed": "[NH3+]Cc1cc(=O)cco1", "atom": "N", "proton_affinity_kcal_per_mol": 209.3}

## C#CCCCOP(=O)(O)O

{"ion_formed": "C#CCCCOP(O)(O)=[OH+]", "atom": "O", "proton_affinity_kcal_per_mol": 212.1}
{"ion_formed": "C#CCCC[OH+]P(=O)(O)O", "atom": "O", "proton_affinity_kcal_per_mol": 188.9}
{"ion_formed": "C#CCCCOP(=O)(O)[OH2+]", "atom": "O", "proton_affinity_kcal_per_mol": 176.5}

## OCc1csc(O)n1

{"ion_formed": "OCc1csc(O)[nH+]1", "atom": "N", "proton_affinity_kcal_per_mol": 217.9}
{"ion_formed": "OCc1csc([OH2+])n1", "atom": "O", "proton_affinity_kcal_per_mol": 164.2}

## Fc1nnsc1Cl

{"ion_formed": "Fc1[nH+]nsc1Cl", "atom": "N", "proton_affinity_kcal_per_mol": 194.5}
{"ion_formed": "Fc1n[nH+]sc1Cl", "atom": "N", "proton_affinity_kcal_per_mol": 191.7}

## CSC=CC1CC1S(C)(=O)=O

{"ion_formed": "CSC=CC1CC1S(C)(=O)=[OH+]", "atom": "O", "proton_affinity_kcal_per_mol": 202.2}
{"ion_formed": "C[SH+]C=CC1CC1S(C)(=O)=O", "atom": "S", "proton_affinity_kcal_per_mol": 199.2}

## CC(C)c1cccc(C(=O)OCC=O)c1

{"ion_formed": "CC(C)c1cccc(C(=[OH+])OCC=O)c1", "atom": "O", "proton_affinity_kcal_per_mol": 205.4}